## Effects of one substituent, computed (gas phase, 298.15 K, from a machine-learned potential, ±0.5 kcal/mol)

### Addition of methanol to the carbonyl group with CO

| substituent | molecule | product | reaction enthalpy (kcal/mol) |
| --- | --- | --- | --- |
| trifluoromethoxy | O=CC(COC(F)(F)F)c1ccncc1 | COC(O)C(COC(F)(F)F)c1ccncc1 | -14.3 |
| cyano | N#CCC(C=O)c1ccncc1 | COC(O)C(CC#N)c1ccncc1 | -13.9 |
| isopropenyl | C=C(C)CC(C=O)c1ccncc1 | C=C(C)CC(c1ccncc1)C(O)OC | -11.6 |
| hydroxy | O=CC(CO)c1ccncc1 | COC(O)C(CO)c1ccncc1 | -12.9 |
| 4-methoxyphenyl | COc1ccc(CC(C=O)c2ccncc2)cc1 | COc1ccc(CC(c2ccncc2)C(O)OC)cc1 | -11.6 |
| H | CC(C=O)c1ccncc1 | COC(O)C(C)c1ccncc1 | -13.0 |

### Bond dissociation enthalpy

| substituent | molecule | product | bond dissociation enthalpy (kcal/mol) |
| --- | --- | --- | --- |
| nitro | O=C(O)CCC[N+](=O)[O-] | O=C(O)C[CH]C[N+](=O)[O-] + [H] | 100.6 |
| cyclopropyl | O=C(O)CCCC1CC1 | O=C(O)C[CH]CC1CC1 + [H] | 100.0 |
| 4-methoxyphenyl | COc1ccc(CCCC(=O)O)cc1 | COc1ccc(C[CH]CC(=O)O)cc1 + [H] | 99.6 |
| cyanomethyl | N#CCCCCC(=O)O | N#CCC[CH]CC(=O)O + [H] | 99.5 |
| propargyl | C#CCCCCC(=O)O | C#CCC[CH]CC(=O)O + [H] | 100.6 |
| methylsulfinyl | CS(=O)CCCC(=O)O | CS(=O)C[CH]CC(=O)O + [H] | 95.8 |
| methyl | CCCCC(=O)O | CC[CH]CC(=O)O + [H] | 99.4 |
| formyl | O=CCCCC(=O)O | O=CC[CH]CC(=O)O + [H] | 100.3 |

### Hydrolysis of the C(=O)-O bond with O

| substituent | molecule | product | reaction enthalpy (kcal/mol) |
| --- | --- | --- | --- |
| methyl | CCC(=O)OCF | CCC(=O)O + OCF | -0.1 |
| bromo | O=C(CBr)OCF | O=C(O)CBr + OCF | 0.1 |
| carboxy | O=C(O)CC(=O)OCF | O=C(O)CC(=O)O + OCF | -0.3 |
| hydroxy | O=C(CO)OCF | O=C(O)CO + OCF | -0.5 |
| H | CC(=O)OCF | CC(=O)O + OCF | -0.2 |
| azido | [N-]=[N+]=NCC(=O)OCF | OCF + [N-]=[N+]=NCC(=O)O | -0.3 |
| trifluoromethyl | O=C(CC(F)(F)F)OCF | O=C(O)CC(F)(F)F + OCF | -0.8 |
| acetamido | CC(=O)NCC(=O)OCF | CC(=O)NCC(=O)O + OCF | -0.5 |